**Proton affinities, calculated (gas phase, 298.15 K, from a machine-learned potential, ±0.02 eV)**

CC(=O)N(C)CC(C)(C)C

| ion formed | atom | proton affinity (eV) |
| --- | --- | --- |
| CC(=[OH+])N(C)CC(C)(C)C | O | 9.581 |

COc1ccc(C(C)N=O)cc1

| ion formed | atom | proton affinity (eV) |
| --- | --- | --- |
| C[OH+]c1ccc(C(C)N=O)cc1 | O | 8.065 |